## Calculated bond lengths and angles of CC(=O)OCC(=O)O/N=C/Br (gas phase, atoms numbered as in the SMILES, hydrogens last)

bond,length (Å)
C1-C2,1.495
C2=O3,1.201
C2-O4,1.357
O4-C5,1.413
C5-C6,1.517
C6=O7,1.190
C6-O8,1.373
O8-N9,1.413
N9=C10,1.267
C10-Br11,1.862

angle,value (degrees)
C1-C2-O3,126.4
C1-C2-O4,110.7
O3-C2-O4,122.8
C2-O4-C5,114.3
O4-C5-C6,109.0
C5-C6-O7,125.2
C5-C6-O8,116.7
O7-C6-O8,118.0
C6-O8-N9,112.3
O8-N9-C10,108.4
N9-C10-Br11,118.4